# Conformers, computed (gas phase, atoms numbered as in the SMILES, hydrogens last, from a machine-learned potential, ±0.004 eV)

## C[S@@](=O)N(C(=O)O)c1ccncc1

| conformer | shape | ΔE (eV) |
| --- | --- | --- |
| 1 | C1-S2-N4-C5 -67°; S2-N4-C5-O6 164°; N4-C5-O7-H17 -11°; S2-N4-C8-C9 -120°; hydrogen bond O7-H···O3 1.71 Å | 0.000 |
| 2 | C1-S2-N4-C5 -66°; S2-N4-C5-O6 165°; N4-C5-O7-H17 -14°; S2-N4-C8-C9 -40°; hydrogen bond O7-H···O3 1.71 Å | 0.012 |
| 3 | C1-S2-N4-C5 85°; S2-N4-C5-O6 -2°; N4-C5-O7-H17 -179°; S2-N4-C8-C9 111° | 0.016 |
| 4 | C1-S2-N4-C5 79°; S2-N4-C5-O6 -10°; N4-C5-O7-H17 177°; S2-N4-C8-C9 -114° | 0.050 |
| 5 | C1-S2-N4-C5 87°; S2-N4-C5-O6 167°; N4-C5-O7-H17 179°; S2-N4-C8-C9 59° | 0.100 |

## C[S@@](=O)N(CF)C(=O)O

| conformer | shape | ΔE (eV) |
| --- | --- | --- |
| 1 | C1-S2-N4-C5 -87°; S2-N4-C5-F6 87°; S2-N4-C7-O8 -2°; N4-C7-O9-H15 180° | 0.000 |
| 2 | C1-S2-N4-C5 -82°; S2-N4-C5-F6 87°; S2-N4-C7-O8 177°; N4-C7-O9-H15 178° | 0.021 |
| 3 | C1-S2-N4-C5 -127°; S2-N4-C5-F6 -82°; S2-N4-C7-O8 -14°; N4-C7-O9-H15 179° | 0.066 |
| 4 | C1-S2-N4-C5 -119°; S2-N4-C5-F6 -82°; S2-N4-C7-O8 167°; N4-C7-O9-H15 179° | 0.123 |
| 5 | C1-S2-N4-C5 141°; S2-N4-C5-F6 81°; S2-N4-C7-O8 18°; N4-C7-O9-H15 -180° | 0.178 |

## C[S@@](=O)N(CN)C(=O)O

| conformer | shape | ΔE (eV) |
| --- | --- | --- |
| 1 | C1-S2-N4-C5 -108°; S2-N4-C5-N6 -82°; N4-C5-N6-H15 -59°; S2-N4-C7-O8 -15°; N4-C7-O9-H17 178° | 0.000 |
| 2 | C1-S2-N4-C5 -108°; S2-N4-C5-N6 78°; N4-C5-N6-H15 -66°; S2-N4-C7-O8 -5°; N4-C7-O9-H17 -180° | 0.032 |
| 3 | C1-S2-N4-C5 -88°; S2-N4-C5-N6 93°; N4-C5-N6-H15 -154°; S2-N4-C7-O8 3°; N4-C7-O9-H17 -179° | 0.042 |
| 4 | C1-S2-N4-C5 -87°; S2-N4-C5-N6 -130°; N4-C5-N6-H15 -169°; S2-N4-C7-O8 -10°; N4-C7-O9-H17 -14°; hydrogen bond O9-H···N6 1.82 Å | 0.051 |
| 5 | C1-S2-N4-C5 -135°; S2-N4-C5-N6 148°; N4-C5-N6-H15 169°; S2-N4-C7-O8 -9°; N4-C7-O9-H17 12°; hydrogen bond O9-H···N6 1.80 Å | 0.106 |

## C[S@@](=O)N([SiH3])C(=O)O

| conformer | shape | ΔE (eV) |
| --- | --- | --- |
| 1 | C1-S2-N4-Si5 105°; S2-N4-C6-O7 168°; N4-C6-O8-H15 -12°; hydrogen bond O8-H···O3 1.71 Å | 0.000 |
| 2 | C1-S2-N4-Si5 -102°; S2-N4-C6-O7 -11°; N4-C6-O8-H15 179° | 0.061 |
| 3 | C1-S2-N4-Si5 131°; S2-N4-C6-O7 -169°; N4-C6-O8-H15 -178° | 0.148 |
| 4 | C1-S2-N4-Si5 136°; S2-N4-C6-O7 9°; N4-C6-O8-H15 -180° | 0.161 |

## C[S@@](=O)NC(=O)O

| conformer | shape | ΔE (eV) |
| --- | --- | --- |
| 1 | C1-S2-N4-C5 163°; S2-N4-C5-O6 -19°; N4-C5-O7-H12 179° | 0.000 |
| 2 | C1-S2-N4-C5 165°; S2-N4-C5-O6 161°; N4-C5-O7-H12 -180° | 0.003 |
| 3 | C1-S2-N4-C5 84°; S2-N4-C5-O6 -20°; N4-C5-O7-H12 178° | 0.022 |
| 4 | C1-S2-N4-C5 95°; S2-N4-C5-O6 161°; N4-C5-O7-H12 179° | 0.071 |
| 5 | C1-S2-N4-C5 -162°; S2-N4-C5-O6 -149°; N4-C5-O7-H12 0°; hydrogen bond O7-H···O3 1.80 Å | 0.175 |

## CSN(C(=O)O)C(C)(C)C

| conformer | shape | ΔE (eV) |
| --- | --- | --- |
| 1 | C1-S2-N3-C4 -85°; S2-N3-C4-O5 -176°; N3-C4-O6-H14 -179°; S2-N3-C7-C8 117° | 0.000 |
| 2 | C1-S2-N3-C4 -84°; S2-N3-C4-O5 171°; N3-C4-O6-H14 -2°; S2-N3-C7-C8 130° | 0.011 |
| 3 | C1-S2-N3-C4 -79°; S2-N3-C4-O5 8°; N3-C4-O6-H14 -179°; S2-N3-C7-C8 -3° | 0.087 |